# Bond dissociation enthalpy by substituent, calculated (gas phase, 298.15 K, ±0.019 eV)

substituent: molecule; product; bond dissociation enthalpy (eV)
chloro: O=C(O)C(=O)CCl; O=[C]C(=O)CCl + [OH]; 4.580
methylsulfonyl: CS(=O)(=O)CC(=O)C(=O)O; CS(=O)(=O)CC(=O)[C]=O + [OH]; 4.608
propynyl: CC#CCC(=O)C(=O)O; CC#CCC(=O)[C]=O + [OH]; 4.616
fluoro: O=C(O)C(=O)CF; O=[C]C(=O)CF + [OH]; 4.620
2-furyl: O=C(O)C(=O)Cc1ccco1; O=[C]C(=O)Cc1ccco1 + [OH]; 4.647
4-aminophenyl: Nc1ccc(CC(=O)C(=O)O)cc1; Nc1ccc(CC(=O)[C]=O)cc1 + [OH]; 4.648
cyano: N#CCC(=O)C(=O)O; N#CCC(=O)[C]=O + [OH]; 4.652
cyclopropyl: O=C(O)C(=O)CC1CC1; O=[C]C(=O)CC1CC1 + [OH]; 4.657
phenyl: O=C(O)C(=O)Cc1ccccc1; O=[C]C(=O)Cc1ccccc1 + [OH]; 4.658
amino: NCC(=O)C(=O)O; NCC(=O)[C]=O + [OH]; 4.660
4-fluorophenyl: O=C(O)C(=O)Cc1ccc(F)cc1; O=[C]C(=O)Cc1ccc(F)cc1 + [OH]; 4.664
4-chlorophenyl: O=C(O)C(=O)Cc1ccc(Cl)cc1; O=[C]C(=O)Cc1ccc(Cl)cc1 + [OH]; 4.666
4-pyridyl: O=C(O)C(=O)Cc1ccncc1; O=[C]C(=O)Cc1ccncc1 + [OH]; 4.672
cyclobutyl: O=C(O)C(=O)CC1CCC1; O=[C]C(=O)CC1CCC1 + [OH]; 4.677
fluoromethyl: O=C(O)C(=O)CCF; O=[C]C(=O)CCF + [OH]; 4.682
H: CC(=O)C(=O)O; CC(=O)[C]=O + [OH]; 4.683
2-oxopropyl: CC(=O)CCC(=O)C(=O)O; CC(=O)CCC(=O)[C]=O + [OH]; 4.687
oxiranyl: O=C(O)C(=O)CC1CO1; O=[C]C(=O)CC1CO1 + [OH]; 4.695
silyl: O=C(O)C(=O)C[SiH3]; O=[C]C(=O)C[SiH3] + [OH]; 4.696
trifluoromethyl: O=C(O)C(=O)CC(F)(F)F; O=[C]C(=O)CC(F)(F)F + [OH]; 4.708